Enthalpies of isomers (calculated, gas phase, 298.15 K, machine-learned potential, ±1.1 kJ/mol):

C15H24N5O2PS:

{"isomer": "CO[C@]12CCC[C@H]1[C@@H](/N=N/c1nc(CN)cnc1P(C)C)OCS2", "delta_h_relative_to_the_lowest_isomer_listed_kj_per_mol": 0}
{"isomer": "CO[C@]12CCC[C@@H]1[C@H](/N=N/c1nc(CN)cnc1P(C)C)OCS2", "delta_h_relative_to_the_lowest_isomer_listed_kj_per_mol": 6}
{"isomer": "CO[C@]12CCC[C@H]1[C@H](/N=N/c1nc(CN)cnc1P(C)C)OCS2", "delta_h_relative_to_the_lowest_isomer_listed_kj_per_mol": 13}
{"isomer": "CO[C@]12CCC[C@H]1[C@H](/N=N\\c1nc(CN)cnc1P(C)C)OCS2", "delta_h_relative_to_the_lowest_isomer_listed_kj_per_mol": 46}

C14H24N2O:

{"isomer": "O=C([C@H]1CCCCNC1)[C@H]1C[C@@H]2CCN[C@@H]2C1", "delta_h_relative_to_the_lowest_isomer_listed_kj_per_mol": 0}
{"isomer": "O=C([C@H]1CCCCNC1)[C@@H]1C[C@H]2CCN[C@H]2C1", "delta_h_relative_to_the_lowest_isomer_listed_kj_per_mol": 4}
{"isomer": "O=C([C@H]1CCCCNC1)[C@H]1C[C@H]2CCN[C@@H]2C1", "delta_h_relative_to_the_lowest_isomer_listed_kj_per_mol": 47}
{"isomer": "O=C([C@H]1CCCCNC1)[C@H]1C[C@@H]2CCN[C@H]2C1", "delta_h_relative_to_the_lowest_isomer_listed_kj_per_mol": 47}

C12H15ClF3NS:

{"isomer": "C[C@]1(Cc2ccns2)CC[C@H](C(F)(F)F)C[C@H]1Cl", "delta_h_relative_to_the_lowest_isomer_listed_kj_per_mol": 0}
{"isomer": "C[C@]1(Cc2ccns2)CC[C@@H](C(F)(F)F)C[C@H]1Cl", "delta_h_relative_to_the_lowest_isomer_listed_kj_per_mol": 4}
{"isomer": "C[C@]1(Cc2ccns2)CC[C@@H](C(F)(F)F)C[C@@H]1Cl", "delta_h_relative_to_the_lowest_isomer_listed_kj_per_mol": 6}

C14H16O3:

{"isomer": "C=C[C@@H](C[C@@H](C=C)C(=O)O)Oc1ccccc1", "delta_h_relative_to_the_lowest_isomer_listed_kj_per_mol": 0}
{"isomer": "C=C[C@H](C[C@@H](C=C)C(=O)O)Oc1ccccc1", "delta_h_relative_to_the_lowest_isomer_listed_kj_per_mol": 2}

C10H24N3PS:

{"isomer": "C[P@](CN)[C@H]1C[C@H](N)CCC[C@H](CN)S1", "delta_h_relative_to_the_lowest_isomer_listed_kj_per_mol": 0}
{"isomer": "C[P@](CN)[C@H]1C[C@@H](N)CCC[C@@H](CN)S1", "delta_h_relative_to_the_lowest_isomer_listed_kj_per_mol": 1}
{"isomer": "C[P@](CN)[C@H]1C[C@H](N)CCC[C@@H](CN)S1", "delta_h_relative_to_the_lowest_isomer_listed_kj_per_mol": 6}
{"isomer": "C[P@](CN)[C@@H]1C[C@H](N)CCC[C@H](CN)S1", "delta_h_relative_to_the_lowest_isomer_listed_kj_per_mol": 11}

C7H10O6S:

{"isomer": "CS(=O)(=O)[C@H]1C(=O)OC[C@@H]1CC(=O)O", "delta_h_relative_to_the_lowest_isomer_listed_kj_per_mol": 0}
{"isomer": "CS(=O)(=O)[C@H]1C(=O)OC[C@H]1CC(=O)O", "delta_h_relative_to_the_lowest_isomer_listed_kj_per_mol": 1}

C6H12S:

{"isomer": "C[C@H]1CCCSC1", "delta_h_relative_to_the_lowest_isomer_listed_kj_per_mol": 0}
{"isomer": "CC[C@H]1CCCS1", "delta_h_relative_to_the_lowest_isomer_listed_kj_per_mol": 8}

C3H5NO3:

{"isomer": "O=[N+]([O-])/C=C/CO", "delta_h_relative_to_the_lowest_isomer_listed_kj_per_mol": 0}
{"isomer": "O=[N+]([O-])/C=C\\CO", "delta_h_relative_to_the_lowest_isomer_listed_kj_per_mol": 7}